**Conformers of O=C(OCCl)c1c([P@](CCl)C/C=N\O)nnc2c(F)nsc12, calculated (isolated molecules, atoms numbered as in the SMILES, hydrogens last, ±0.4 kJ/mol)**

conformer,shape,energy above the lowest (kJ/mol)
1,O1-C2-O3-C4 -4°; C2-O3-C4-Cl5 -82°; O1-C2-C6-C7 -7°; C6-C7-P8-C9 179°; C7-P8-C9-Cl10 -180°,0.00
2,O1-C2-O3-C4 5°; C2-O3-C4-Cl5 83°; O1-C2-C6-C7 15°; C6-C7-P8-C9 -86°; C7-P8-C9-Cl10 -174°,4.51
3,O1-C2-O3-C4 -2°; C2-O3-C4-Cl5 -173°; O1-C2-C6-C7 174°; C6-C7-P8-C9 -62°; C7-P8-C9-Cl10 -29°,5.63
4,O1-C2-O3-C4 4°; C2-O3-C4-Cl5 -178°; O1-C2-C6-C7 -171°; C6-C7-P8-C9 170°; C7-P8-C9-Cl10 -64°,6.35
5,O1-C2-O3-C4 -11°; C2-O3-C4-Cl5 -114°; O1-C2-C6-C7 11°; C6-C7-P8-C9 168°; C7-P8-C9-Cl10 -63°,6.36